A relaxed molecule, computed positions (bohr). Atoms in no particular order

atom x y z
C1 -1.691 0.615 0.580
C2 0.748 -2.510 -2.895
O3 1.706 3.084 2.031
C4 -0.036 2.928 -0.007
O5 2.297 0.429 2.477
H6 2.050 -0.982 -3.330
H7 -0.953 -0.162 4.554
H8 -1.087 4.693 -0.009
C9 -0.160 -0.623 2.707
H10 1.521 -3.665 -1.384
H11 -3.547 1.178 1.262
S12 -2.357 -1.349 -2.126
H13 0.043 -2.657 2.503
H14 0.963 2.699 -1.795
H15 0.507 -3.678 -4.569

Bonds of each atom but hydrogen, with their lengths:
C1: C4 2.904, C9 2.898, H11 2.056, S12 3.409
C2: H6 2.054, H10 2.053, S12 3.403, H15 2.055
O3: C4 2.686, O5 2.756
C4: C1 2.904, O3 2.686, H8 2.054, H14 2.061
O5: O3 2.756, C9 2.683
C9: C1 2.898, O5 2.683, H7 2.062, H13 2.054
S12: C1 3.409, C2 3.403

SMILES: CSC1COOC1

Atoms in the order of the SMILES: C2, S12, C1, C9, O5, O3, C4